**Computed bond dissociation enthalpies (gas phase, 298.15 K, ±2 kJ/mol)**

**COCN(C)N=O**

bond: radicals formed | bond dissociation enthalpy (kJ/mol)
- C-O: methyl radical, [CH3] + CN(C[O])N=O | 358.4
- C-O: methoxy radical, C[O] + [CH2]N(C)N=O | 329.2
- C-N: [CH2]OC + C[N]N=O | 292.1
- C-N: COC[N]N=O + methyl radical, [CH3] | 299.1
- N-N: C[N]COC + [N]=O | 197.1
- C-H: [CH2]OCN(C)N=O + hydrogen atom, [H] | 414.1
- C-H: CO[CH]N(C)N=O + hydrogen atom, [H] | 377.7
- C-H: [CH2]N(COC)N=O + hydrogen atom, [H] | 381.9

**COC(Cc1ccncc1)OC**

- C-O: methyl radical, [CH3] + COC([O])Cc1ccncc1 | 348.3
- C-O: methoxy radical, C[O] + CO[CH]Cc1ccncc1 | 371.1
- C-C: CO[CH]OC + [CH2]c1ccncc1 | 325.4
- C-C: [CH2]C(OC)OC + [c]1ccncc1 | 434.6
- C-H: [CH2]OC(Cc1ccncc1)OC + hydrogen atom, [H] | 402.9
- C-H: CO[C](Cc1ccncc1)OC + hydrogen atom, [H] | 402.1
- C-H: COC([CH]c1ccncc1)OC + hydrogen atom, [H] | 385.1
- C-H: COC(Cc1[c]cncc1)OC + hydrogen atom, [H] | 473.1
- C-H: COC(Cc1c[c]ncc1)OC + hydrogen atom, [H] | 449.1

**CC(=O)OCNS(=O)(=O)CBr**

- C-C: methyl radical, [CH3] + O=[C]OCNS(=O)(=O)CBr | 402.6
- C-O: acetyl radical, C[C]=O + [O]CNS(=O)(=O)CBr | 417.1
- C-O: CC([O])=O + [CH2]NS(=O)(=O)CBr | 366.4
- C-N: [CH2]OC(C)=O + [NH]S(=O)(=O)CBr | 392.0
- N-S: CC(=O)OC[NH] + O=[S](=O)CBr | 329.4
- C-S: CC(=O)OCN[S](=O)=O + [CH2]Br | 291.0
- C-Br: [CH2]S(=O)(=O)NCOC(C)=O + bromine atom, [Br] | 283.1
- C-H: [CH2]C(=O)OCNS(=O)(=O)CBr + hydrogen atom, [H] | 413.3
- C-H: CC(=O)O[CH]NS(=O)(=O)CBr + hydrogen atom, [H] | 415.5
- N-H: CC(=O)OC[N]S(=O)(=O)CBr + hydrogen atom, [H] | 445.7
- C-H: CC(=O)OCNS(=O)(=O)[CH]Br + hydrogen atom, [H] | 415.1

**O=[N+]([O-])C=CC1CC1c1ccco1**

- C-C: [CH]=C[N+](=O)[O-] + [CH]1CC1c1ccco1 | 480.8
- C-C: O=[N+]([O-])C=CC1[CH]C1 + [c]1ccco1 | 510.1
- C-H: O=[N+]([O-])[C]=CC1CC1c1ccco1 + hydrogen atom, [H] | 490.0
- C-H: O=[N+]([O-])C=[C]C1CC1c1ccco1 + hydrogen atom, [H] | 456.5
- C-H: O=[N+]([O-])C=C[C]1CC1c1ccco1 + hydrogen atom, [H] | 397.6
- C-H: O=[N+]([O-])C=CC1[CH]C1c1ccco1 + hydrogen atom, [H] | 453.7
- C-H: O=[N+]([O-])C=CC1C[C]1c1ccco1 + hydrogen atom, [H] | 401.3
- C-H: O=[N+]([O-])C=CC1CC1c1[c]cco1 + hydrogen atom, [H] | 501.7
- C-H: O=[N+]([O-])C=CC1CC1c1c[c]co1 + hydrogen atom, [H] | 502.6
- C-H: O=[N+]([O-])C=CC1CC1c1cc[c]o1 + hydrogen atom, [H] | 502.1
- C-N: O=[N+][O-] + [CH]=CC1CC1c1ccco1 | 304.3